# Calculated bond dissociation enthalpies of CCC(=O)OCC(C)=O (gas phase, 298.15 K, machine-learned potential, ±2 kJ/mol)

bond: radicals formed; bond dissociation enthalpy (kJ/mol)
- C-H: [CH2]CC(=O)OCC(C)=O + [H] (hydrogen atom); 426.4
- C-O: CC[C]=O + CC(=O)C[O]; 415.6
- C-H: [CH2]C(=O)COC(=O)CC + [H] (hydrogen atom); 404.9
- C-C: [CH2]C (ethyl radical) + CC(=O)CO[C]=O; 398.7
- C-H: C[CH]C(=O)OCC(C)=O + [H] (hydrogen atom); 392.4
- C-H: CCC(=O)O[CH]C(C)=O + [H] (hydrogen atom); 375.0
- C-C: [CH3] (methyl radical) + [CH2]C(=O)OCC(C)=O; 363.7
- C-C: CCC(=O)OC[C]=O + [CH3] (methyl radical); 357.8
- C-O: CCC([O])=O + [CH2]C(C)=O; 343.9
- C-C: [CH2]OC(=O)CC + C[C]=O (acetyl radical); 342.0